**Calculated heats of reaction (isolated molecules, 298.15 K, ±0.03 eV)**

| reaction | heat of reaction (eV) |
| --- | --- |
| C#Cc1cc(C#C)on1 + [H][H] = C#Cc1cc(C=C)on1 | -1.965 |
| C#Cc1cc(C#C)on1 + [H][H] = C#Cc1cc(C=C)no1 | -1.952 |
| C#Cc1cc(C#C)on1 + ClCl = C#Cc1noc(C#C)c1Cl + Cl | -1.047 |
| C#Cc1cc(C#C)on1 + C = C#C + C#Cc1cc(C)on1 | 0.112 |